# Electron affinities of radicals (computed, isolated molecules, 298.15 K, ±2 kJ/mol)

radical: anion; electron affinity (kJ/mol)
- [CH2]C(=O)OC(C=C)SC=CCCO: C=CC(OC([CH2-])=O)SC=CCCO; 228
- C=CC(OC(C)=O)SC=CCC[O]: C=CC(OC(C)=O)SC=CCC[O-]; 242
- [CH2]C(=O)OC(C=C)SC=CS(C)=O: C=CC(OC([CH2-])=O)SC=CS(C)=O; 233
- [CH2]S(=O)C=CSC(C=C)OC(C)=O: C=CC(OC(C)=O)SC=CS([CH2-])=O; 202